Bond strengths, computed (isolated molecules, 298.15 K, machine-learned potential, ±1.9 kJ/mol)

**CCCC=CCO**

bond	radicals formed	bond dissociation enthalpy (kJ/mol)
C-H	CCCC=[C]CO + hydrogen atom, [H]	459.4
C-H	CCC[C]=CCO + hydrogen atom, [H]	452.5
O-H	CCCC=CC[O] + hydrogen atom, [H]	441.9
C-H	[CH2]CCC=CCO + hydrogen atom, [H]	426.1
C-C	[CH2]CC + [CH]=CCO	423.0
C-H	C[CH]CC=CCO + hydrogen atom, [H]	414.0
C-C	[CH]=CCCC + [CH2]O	409.6
C-C	methyl radical, [CH3] + [CH2]CC=CCO	375.7
C-H	CC[CH]C=CCO + hydrogen atom, [H]	358.0
C-H	CCCC=C[CH]O + hydrogen atom, [H]	336.3
C-O	[CH2]C=CCCC + hydroxyl radical, [OH]	332.4
C-C	ethyl radical, [CH2]C + [CH2]C=CCO	311.0

**NC(=O)COCC(N)=O**

bond	radicals formed	bond dissociation enthalpy (kJ/mol)
N-H	[NH]C(=O)COCC(N)=O + hydrogen atom, [H]	478.3
C-N	amino radical, [NH2] + NC(=O)COC[C]=O	419.7
C-H	NC(=O)[CH]OCC(N)=O + hydrogen atom, [H]	374.7
C-C	N[C]=O + [CH2]OCC(N)=O	351.5
C-O	[CH2]C(N)=O + NC(=O)C[O]	340.4

**Clc1ccnnn1**

bond	radicals formed	bond dissociation enthalpy (kJ/mol)
C-H	Clc1[c]cnnn1 + hydrogen atom, [H]	472.2
C-H	Clc1c[c]nnn1 + hydrogen atom, [H]	454.1
C-Cl	chlorine atom, [Cl] + [c]1ccnnn1	380.8

**N#Cc1nc(N)co1**

bond	radicals formed	bond dissociation enthalpy (kJ/mol)
C-C	[C]#N + Nc1co[c]n1	560.5
C-H	N#Cc1nc(N)[c]o1 + hydrogen atom, [H]	494.7
C-N	N#Cc1n[c]co1 + amino radical, [NH2]	467.0
N-H	N#Cc1nc([NH])co1 + hydrogen atom, [H]	378.2